## Electron affinities of radicals (calculated, gas phase, 298.15 K, ±0.6 kcal/mol)

radical	anion	electron affinity (kcal/mol)
Cc1cc(C[CH]S(C)(=O)=O)c(O)nc1F	Cc1cc(C[CH-]S(C)(=O)=O)c(O)nc1F	51.1
[CH2]S(=O)(=O)CCc1cc(C)c(F)nc1O	[CH2-]S(=O)(=O)CCc1cc(C)c(F)nc1O	55.3
Cc1cc(CCS(C)(=O)=O)c([O])nc1F	Cc1cc(CCS(C)(=O)=O)c([O-])nc1F	75.2
Cc1cc(C[O])cc(C(=O)OC2SCCS2)c1F	Cc1cc(C[O-])cc(C(=O)OC2SCCS2)c1F	56.3
Cc1cc(Cc2nnn(C(C)[S])n2)c(CN)cn1	Cc1cc(Cc2nnn(C(C)[S-])n2)c(CN)cn1	69.2
Cc1cc(Cl)nc(C#N)c1S[CH]C(=O)OC(O)Cl	Cc1cc(Cl)nc(C#N)c1S[CH-]C(=O)OC(O)Cl	75.5